Computed vibrations (isolated molecules, harmonic)

COc1ccc(C2=C[C@@H]2C(=O)O)cc1, C11H10O3:

Frequencies (harmonic, cm-1): 39, 43, 46, 82, 124, 154, 240, 247, 268, 292, 327, 418, 427, 453, 493, 520, 534, 615, 635, 658, 668, 690, 740, 794, 825, 826, 849, 897, 924, 957, 980, 994, 1030, 1052, 1079, 1124, 1138, 1160, 1183, 1191, 1213, 1235, 1288, 1310, 1332, 1341, 1413, 1451, 1480, 1508, 1517, 1548, 1621, 1658, 1808, 1843, 3025, 3095, 3128, 3162, 3187, 3191, 3211, 3224, 3310, 3774
Zero-point energy: 5.058 eV
Entropy at 298.15 K (vibrations below 60 cm^-1 counted as 60): 473.1 J/(mol K)
Rotational constants (GHz): 1.695, 0.311, 0.280

O=[N+]([O-])CCc1cccc(Cl)c1, C8H8ClNO2:

Frequencies (harmonic, cm-1): 23, 35, 75, 121, 173, 199, 276, 337, 395, 420, 447, 480, 516, 600, 623, 691, 699, 709, 800, 850, 881, 898, 925, 974, 998, 1003, 1017, 1066, 1107, 1124, 1186, 1204, 1238, 1253, 1310, 1337, 1369, 1374, 1413, 1466, 1483, 1487, 1516, 1615, 1624, 1648, 3066, 3094, 3123, 3171, 3188, 3189, 3203, 3218
Zero-point energy: 4.106 eV
Entropy at 298.15 K (vibrations below 60 cm^-1 counted as 60): 434.5 J/(mol K)
Rotational constants (GHz): 1.654, 0.426, 0.399

COC(=O)[C@@]12CCCC[C@@H]1NCNC2, C10H18N2O2:

Frequencies (harmonic, cm-1): 40, 94, 131, 159, 162, 172, 203, 242, 265, 320, 338, 367, 371, 392, 408, 471, 488, 523, 578, 649, 682, 739, 772, 779, 815, 823, 858, 885, 895, 929, 948, 981, 1000, 1020, 1036, 1066, 1082, 1107, 1112, 1136, 1146, 1165, 1186, 1186, 1198, 1222, 1240, 1258, 1298, 1308, 1319, 1344, 1359, 1362, 1373, 1384, 1387, 1392, 1400, 1409, 1476, 1480, 1482, 1485, 1487, 1493, 1496, 1500, 1508, 1509, 1518, 1775, 3018, 3029, 3030, 3031, 3040, 3040, 3060, 3065, 3076, 3085, 3087, 3089, 3095, 3115, 3147, 3178, 3521, 3524
Zero-point energy: 7.775 eV
Entropy at 298.15 K (vibrations below 60 cm^-1 counted as 60): 460.8 J/(mol K)
Rotational constants (GHz): 0.905, 0.654, 0.530

COC(=O)[C@@]12CCCC[C@H]1NCNC2, C10H18N2O2:

Frequencies (harmonic, cm-1): 38, 95, 142, 152, 162, 164, 207, 252, 287, 297, 326, 370, 385, 410, 423, 447, 501, 524, 565, 600, 644, 767, 786, 796, 831, 846, 864, 884, 912, 935, 958, 971, 999, 1035, 1062, 1072, 1090, 1107, 1123, 1140, 1158, 1165, 1185, 1191, 1206, 1217, 1231, 1244, 1287, 1296, 1317, 1340, 1355, 1370, 1372, 1375, 1386, 1393, 1399, 1408, 1476, 1481, 1488, 1492, 1496, 1496, 1497, 1501, 1508, 1511, 1520, 1762, 2975, 3017, 3021, 3023, 3028, 3037, 3043, 3065, 3077, 3080, 3088, 3095, 3097, 3116, 3147, 3179, 3507, 3519
Zero-point energy: 7.774 eV
Entropy at 298.15 K (vibrations below 60 cm^-1 counted as 60): 459.8 J/(mol K)
Rotational constants (GHz): 0.821, 0.763, 0.536

N#C/C=C\c1nc([N+](=O)[O-])cs1, C6H3N3O2S:

Frequencies (harmonic, cm-1): 37, 52, 106, 142, 151, 215, 257, 328, 352, 418, 477, 507, 584, 585, 645, 662, 754, 765, 777, 810, 820, 890, 942, 976, 991, 1116, 1178, 1286, 1349, 1395, 1397, 1481, 1526, 1611, 1661, 2268, 3200, 3218, 3278
Zero-point energy: 2.431 eV
Entropy at 298.15 K (vibrations below 60 cm^-1 counted as 60): 426.9 J/(mol K)
Rotational constants (GHz): 2.511, 0.455, 0.385